# Reaction energies (calculated, isolated molecules, 298.15 K, ±0.02 eV)

reaction: type | heat of reaction (eV)
NC1CC1NC(=O)CCl + hydrogen chloride, Cl → CC(=O)NC1CC1N + chlorine, ClCl: reverse of the chlorination of a saturated carbon | 1.174
CC(=O)NCC(C)N → CC(=O)NC1CC1N + hydrogen, [H][H]: reverse of the opening of the three-membered ring with hydrogen | 1.672